Conformers, calculated (gas phase, atoms numbered as in the SMILES, hydrogens last, machine-learned potential, ±0.1 kcal/mol)

Fc1ccc(-c2ccc(C(F)F)s2)cc1:

conformer: shape, relative energy (kcal/mol)
- 1: C4-C5-C6-C7 148°; C8-C9-C10-F11 116°, 0.00
- 2: C4-C5-C6-C7 152°; C8-C9-C10-F11 7°, 0.63

Fc1ccc(-c2ccc(C3CC3)s2)cc1:

- 1: C4-C5-C6-C7 30°; C8-C9-C10-C11 101°, 0.00
- 2: C4-C5-C6-C7 150°; C8-C9-C10-C11 92°, 0.01
- 3: C4-C5-C6-C7 153°; C8-C9-C10-C11 -41°, 0.38

Fc1ccc(-c2ccc(C3CCC3)s2)cc1:

- 1: C4-C5-C6-C7 -151°; C8-C9-C10-C11 133°, 0.00
- 2: C4-C5-C6-C7 -27°; C8-C9-C10-C11 -7°, 0.40
- 3: C4-C5-C6-C7 156°; C8-C9-C10-C11 14°, 0.44
- 4: C4-C5-C6-C7 28°; C8-C9-C10-C11 59°, 0.64
- 5: C4-C5-C6-C7 30°; C8-C9-C10-C11 -6°, 1.42

Fc1ccc(Oc2ccccc2)s1:

- 1: C4-C5-O6-C7 105°; C5-O6-C7-C8 168°, 0.00
- 2: C4-C5-O6-C7 2°; C5-O6-C7-C8 86°, 1.49

N#CCc1ccc(-c2ccco2)s1:

- 1: C2-C3-C4-C5 118°; C6-C7-C8-C9 178°, 0.00
- 2: C2-C3-C4-C5 -59°; C6-C7-C8-C9 3°, 0.65

N#CCc1ccc(CCO)s1:

- 1: C2-C3-C4-C5 -2°; C6-C7-C8-C9 96°; C7-C8-C9-O10 66°; C8-C9-O10-H20 -67°, 0.00
- 2: C2-C3-C4-C5 -114°; C6-C7-C8-C9 99°; C7-C8-C9-O10 -62°; C8-C9-O10-H20 61°, 0.17
- 3: C2-C3-C4-C5 115°; C6-C7-C8-C9 93°; C7-C8-C9-O10 -61°; C8-C9-O10-H20 57°, 0.22
- 4: C2-C3-C4-C5 113°; C6-C7-C8-C9 93°; C7-C8-C9-O10 66°; C8-C9-O10-H20 -64°, 0.74
- 5: C2-C3-C4-C5 -2°; C6-C7-C8-C9 80°; C7-C8-C9-O10 -68°; C8-C9-O10-H20 172°, 1.26